Distorted molecules: calculated positions (Å) and forces (eV/Å, ±0.009); atoms in the order of the SMILES, hydrogens last

# C[S@](=O)[C@H](Cl)CC1CC1

Energy above the relaxed shape: 0.496 eV

| atom | x (Å) | y (Å) | z (Å) | Fx (eV/Å) | Fy (eV/Å) | Fz (eV/Å) |
| --- | --- | --- | --- | --- | --- | --- |
| C1 | 0.293 | 1.305 | 2.935 | -0.621 | 0.033 | -0.325 |
| S2 | -0.123 | 1.177 | 1.157 | 9.341 | -0.870 | 1.085 |
| O3 | -1.468 | 1.339 | 0.987 | -8.155 | 0.660 | -0.684 |
| C4 | 0.256 | -0.646 | 1.067 | -0.386 | 0.222 | -0.021 |
| Cl5 | 1.994 | -0.970 | 1.289 | -0.217 | 0.236 | -0.029 |
| C6 | -0.265 | -1.180 | -0.255 | 0.059 | -0.097 | 0.042 |
| C7 | 0.406 | -0.607 | -1.472 | -0.036 | 0.029 | -0.019 |
| C8 | -0.121 | 0.670 | -2.075 | 0.047 | -0.034 | -0.012 |
| C9 | -0.334 | -0.641 | -2.779 | -0.006 | -0.022 | 0.004 |
| H10 | 0.142 | 2.351 | 3.186 | -0.003 | 0.037 | 0.095 |
| H11 | -0.438 | 0.687 | 3.457 | 0.050 | 0.019 | 0.161 |
| H12 | 1.311 | 1.004 | 3.165 | -0.021 | -0.045 | -0.235 |
| H13 | -0.270 | -1.095 | 1.909 | 0.025 | -0.131 | 0.010 |
| H14 | -1.333 | -0.950 | -0.282 | -0.014 | -0.032 | -0.023 |
| H15 | -0.161 | -2.267 | -0.234 | -0.030 | -0.030 | -0.046 |
| H16 | 1.475 | -0.757 | -1.525 | -0.009 | 0.004 | 0.006 |
| H17 | 0.596 | 1.358 | -2.496 | -0.012 | 0.010 | 0.018 |
| H18 | -0.975 | 1.127 | -1.597 | -0.010 | 0.009 | -0.028 |
| H19 | 0.232 | -0.836 | -3.676 | -0.001 | 0.007 | -0.001 |
| H20 | -1.333 | -1.054 | -2.772 | 0.003 | -0.002 | 0.000 |

# N#Cc1ccc([C@H]2COC(=O)[C@@H]2B(O)O)cc1

Energy above the relaxed shape: 8.249 eV

| atom | x (Å) | y (Å) | z (Å) | Fx (eV/Å) | Fy (eV/Å) | Fz (eV/Å) |
| --- | --- | --- | --- | --- | --- | --- |
| N1 | 2.065 | -5.736 | 0.904 | -4.373 | 8.666 | -2.877 |
| C2 | 1.503 | -4.613 | 0.557 | 3.704 | -6.867 | 3.436 |
| C3 | 0.868 | -3.274 | 0.395 | 2.189 | -0.114 | 4.264 |
| C4 | 0.339 | -2.955 | -0.739 | -2.384 | 2.329 | -7.196 |
| C5 | -0.243 | -1.551 | -0.921 | 0.467 | -4.864 | -2.548 |
| C6 | -0.347 | -0.744 | 0.148 | -0.186 | 5.241 | -0.512 |
| C7 | -0.905 | 0.712 | -0.172 | -5.070 | -6.650 | -1.868 |
| C8 | -2.031 | 1.045 | 0.892 | -3.610 | -2.864 | -0.949 |
| O9 | -2.109 | 2.458 | 1.005 | -3.289 | -1.513 | 0.429 |
| C10 | -1.080 | 2.928 | 0.414 | 2.876 | -7.003 | 0.963 |
| O11 | -0.630 | 3.935 | 0.609 | 2.312 | 10.131 | 0.592 |
| C12 | -0.120 | 1.793 | 0.071 | 4.079 | 4.942 | -5.339 |
| B13 | 0.823 | 2.405 | -1.317 | -1.269 | -2.723 | -0.409 |
| O14 | 1.004 | 3.713 | -1.473 | 3.540 | -5.353 | -7.728 |
| O15 | 1.160 | 1.424 | -2.296 | -4.711 | 0.245 | 6.476 |
| C16 | 0.313 | -0.856 | 1.394 | 0.166 | -4.859 | -0.999 |
| C17 | 0.891 | -2.208 | 1.390 | 0.975 | -0.525 | 6.467 |
| H18 | 0.453 | -3.699 | -1.674 | -0.631 | 1.929 | 2.192 |
| H19 | -0.627 | -1.347 | -2.007 | 0.647 | 0.000 | 2.541 |
| H20 | -1.395 | 0.556 | -1.350 | 1.174 | 0.979 | 3.350 |
| H21 | -3.116 | 0.672 | 0.362 | 2.807 | 0.742 | 2.212 |
| H22 | -1.803 | 0.609 | 1.966 | -0.728 | 0.733 | -2.295 |
| H23 | 0.711 | 1.620 | 0.696 | 0.478 | 0.267 | 1.765 |
| H24 | 0.761 | 4.188 | -0.824 | -3.001 | 5.466 | 7.527 |
| H25 | 1.747 | 1.538 | -2.930 | 4.079 | 1.435 | -4.394 |
| H26 | 0.121 | -0.156 | 2.265 | 0.838 | -1.287 | -1.219 |
| H27 | 1.320 | -2.652 | 2.594 | -1.077 | 1.520 | -3.881 |

# N#Cc1ccc(C(=C=O)Cc2ccco2)cc1

Energy above the relaxed shape: 1.085 eV

| atom | x (Å) | y (Å) | z (Å) | Fx (eV/Å) | Fy (eV/Å) | Fz (eV/Å) |
| --- | --- | --- | --- | --- | --- | --- |
| N1 | 5.644 | 1.140 | 0.639 | -0.048 | -0.014 | 0.001 |
| C2 | 4.542 | 0.786 | 0.706 | 0.049 | 0.013 | 0.002 |
| C3 | 3.181 | 0.349 | 0.791 | -0.013 | -0.004 | 0.003 |
| C4 | 2.534 | 0.305 | 2.030 | 0.038 | 0.019 | 0.007 |
| C5 | 1.220 | -0.116 | 2.107 | -0.015 | -0.018 | 0.001 |
| C6 | 0.516 | -0.506 | 0.958 | 0.030 | 0.012 | -0.013 |
| C7 | -0.875 | -0.966 | 1.031 | 0.001 | -0.015 | -0.008 |
| C8 | -1.487 | -1.013 | 2.203 | -0.057 | -0.007 | 0.083 |
| O9 | -2.025 | -1.062 | 3.230 | 0.040 | 0.006 | -0.068 |
| C10 | -1.657 | -1.403 | -0.185 | 0.018 | -0.015 | 0.008 |
| C11 | -2.012 | -0.256 | -1.069 | -0.007 | 0.031 | -0.043 |
| C12 | -2.036 | 1.088 | -0.895 | 0.019 | 0.235 | 0.116 |
| C13 | -2.490 | 1.644 | -2.137 | -0.569 | 4.351 | -0.921 |
| C14 | -2.700 | 0.594 | -2.964 | -0.096 | 0.158 | -0.248 |
| O15 | -2.411 | -0.579 | -2.331 | -0.005 | 0.062 | 0.014 |
| C16 | 1.174 | -0.454 | -0.275 | -0.011 | 0.006 | 0.012 |
| C17 | 2.493 | -0.033 | -0.359 | 0.002 | 0.001 | -0.001 |
| H18 | 3.066 | 0.601 | 2.923 | -0.015 | -0.008 | -0.021 |
| H19 | 0.737 | -0.147 | 3.076 | -0.006 | 0.004 | 0.004 |
| H20 | -1.069 | -2.129 | -0.752 | -0.015 | 0.029 | 0.008 |
| H21 | -2.564 | -1.925 | 0.125 | -0.001 | 0.005 | -0.001 |
| H22 | -1.758 | 1.615 | 0.001 | -0.003 | -0.011 | -0.019 |
| H23 | -2.676 | 2.994 | -2.449 | 0.660 | -4.842 | 1.087 |
| H24 | -3.033 | 0.508 | -3.980 | -0.001 | 0.001 | -0.001 |
| H25 | 0.654 | -0.729 | -1.181 | 0.003 | -0.003 | -0.005 |
| H26 | 2.990 | 0.005 | -1.318 | 0.001 | 0.001 | 0.005 |